Bond dissociation enthalpies, calculated (isolated molecules, 298.15 K, some bonds left out, ±2 kJ/mol):

CC(=O)OCC(=O)NCO

bond	radicals formed	bond dissociation enthalpy (kJ/mol)
N-H	CC(=O)OCC(=O)[N]CO + hydrogen atom, [H]	458.4
O-H	CC(=O)OCC(=O)NC[O] + hydrogen atom, [H]	449.4
C-N	CC(=O)OCC([NH])=O + [CH2]O	413.7
C-N	CC(=O)OC[C]=O + [NH]CO	412.9
C-H	[CH2]C(=O)OCC(=O)NCO + hydrogen atom, [H]	412.5
C-O	acetyl radical, C[C]=O + [O]CC(=O)NCO	410.6
C-C	methyl radical, [CH3] + O=[C]OCC(=O)NCO	398.0
C-O	[CH2]NC(=O)COC(C)=O + hydroxyl radical, [OH]	386.0
C-H	CC(=O)O[CH]C(=O)NCO + hydrogen atom, [H]	386.0
C-H	CC(=O)OCC(=O)N[CH]O + hydrogen atom, [H]	385.4
C-C	[CH2]OC(C)=O + O=[C]NCO	364.9
C-O	CC([O])=O + [CH2]C(=O)NCO	350.0

CS(=O)(=O)NC(B(O)O)C(=O)O

bond	radicals formed	bond dissociation enthalpy (kJ/mol)
B-O	CS(=O)(=O)NC([B]O)C(=O)O + hydroxyl radical, [OH]	648.6
O-H	CS(=O)(=O)NC(B([O])O)C(=O)O + hydrogen atom, [H]	507.8
O-H	CS(=O)(=O)NC(B(O)O)C([O])=O + hydrogen atom, [H]	464.0
C-O	CS(=O)(=O)NC([C]=O)B(O)O + hydroxyl radical, [OH]	459.9
C-H	[CH2]S(=O)(=O)NC(B(O)O)C(=O)O + hydrogen atom, [H]	436.6
N-H	CS(=O)(=O)[N]C(B(O)O)C(=O)O + hydrogen atom, [H]	415.5
C-B	CS(=O)(=O)N[CH]C(=O)O + O[B]O	381.4
C-H	CS(=O)(=O)N[C](B(O)O)C(=O)O + hydrogen atom, [H]	339.0
C-N	CS([NH])(=O)=O + O=C(O)[CH]B(O)O	338.4
C-C	CS(=O)(=O)N[CH]B(O)O + O=[C]O	333.9
C-S	methyl radical, [CH3] + O=C(O)C(N[S](=O)=O)B(O)O	316.8
N-S	C[S](=O)=O + [NH]C(B(O)O)C(=O)O	297.1

O=C(O)CC(=O)OCl

bond	radicals formed	bond dissociation enthalpy (kJ/mol)
O-H	[O]C(=O)CC(=O)OCl + hydrogen atom, [H]	465.9
C-O	O=[C]CC(=O)OCl + hydroxyl radical, [OH]	457.3
C-H	O=C(O)[CH]C(=O)OCl + hydrogen atom, [H]	393.7
C-C	O=[C]O + [CH2]C(=O)OCl	357.6
C-O	O=[C]CC(=O)O + [O]Cl	354.1
Cl-O	[O]C(=O)CC(=O)O + chlorine atom, [Cl]	200.8